Geometry, calculated (gas phase, Å, at the energy minimum):

26
C8H16N2
H 2.236 -0.401 -2.180
N -1.735 0.492 1.316
C 0.121 0.094 -0.310
H 1.741 -1.223 0.114
H -0.431 -0.794 -2.212
C -0.726 -0.829 -1.162
C -2.191 -0.410 -1.001
H -1.794 1.468 1.041
C 1.907 0.672 1.145
H -0.594 -1.862 -0.823
H 0.632 0.724 2.794
C 2.487 0.198 -1.305
H 3.542 0.033 -1.080
H -0.008 1.127 -0.662
H -0.332 -0.987 1.470
C 1.609 -0.161 -0.122
H 2.613 0.157 1.800
H -2.331 0.572 -1.462
H -2.851 -1.105 -1.524
H 2.360 1.250 -1.565
C -0.367 0.062 1.129
N 0.602 0.904 1.802
C -2.608 -0.329 0.473
H -3.625 0.054 0.557
H 2.354 1.630 0.867
H -2.611 -1.337 0.898

Structure: C[C@H]1CN[C@H]2NCCC[C@@H]21

26
C8H16N2
C 1.083 -0.583 1.011
N -1.098 -1.713 -0.593
H -0.371 2.239 1.271
C 0.079 -2.524 -0.265
H 0.841 -2.461 -1.057
H 0.083 -0.207 -1.494
H -1.496 -2.030 -1.469
H 1.585 -2.682 1.253
N -1.789 0.563 -1.067
H -0.009 -2.237 1.854
C -1.254 1.892 -0.708
C -0.157 0.190 0.600
H -0.836 2.356 -1.603
H -2.061 2.530 -0.354
H -0.944 -0.021 1.333
H -0.232 -3.565 -0.189
H 1.884 -0.425 0.283
H 1.520 1.702 -1.066
C -0.698 -0.333 -0.722
C 0.707 -2.068 1.048
C -0.120 1.705 0.354
H 1.151 3.284 -0.391
H -2.554 0.334 -0.440
C 1.218 2.222 -0.156
H 1.461 -0.260 1.983
H 2.007 2.092 0.585

Structure: C[C@H]1CN[C@@H]2NCCC[C@H]21

26
C8H16N2
C 0.415 -0.097 0.582
H -0.726 1.500 -1.527
C 1.260 1.165 -1.890
C -1.095 -2.070 1.212
N 0.170 1.763 -1.134
H 2.202 1.573 -1.510
C -1.753 0.388 1.329
H 0.768 -0.156 1.619
H 0.895 2.016 0.786
H 2.452 -0.434 0.008
H 2.114 -0.766 -2.376
H 0.365 -0.761 -2.190
H -1.252 2.408 1.421
H -1.367 -0.738 -0.449
C 0.151 1.392 0.281
H 1.425 -1.835 -0.198
C 1.294 -0.355 -1.782
H -2.130 -2.408 1.256
C 1.458 -0.750 -0.320
H -0.702 -2.052 2.231
H 1.172 1.485 -2.928
N -1.200 1.630 0.785
C -0.991 -0.697 0.578
H -1.567 0.269 2.404
H -2.830 0.341 1.165
H -0.530 -2.812 0.648

Structure: C[C@H]1CN[C@@H]2NCCC[C@@H]21